Computed positions (Å) and forces (eV/Å, ±0.009), distorted molecules. Atoms in the order of the SMILES, hydrogens last

O=C(CB(O)O)C(=O)Cc1ccc(Cl)cc1:

Energy above the relaxed shape: 6.257 eV

O1: at (1.992, -1.231, 0.263); force (1.203, -8.490, -4.555)
C2: at (1.926, -0.344, 0.934); force (-2.589, 10.148, 1.868)
C3: at (2.060, -0.059, 2.348); force (-3.532, -6.983, 0.093)
B4: at (0.616, -0.231, 3.186); force (0.106, 13.235, -8.397)
O5: at (0.492, -1.095, 3.973); force (-6.050, -8.194, 10.182)
O6: at (-0.371, 1.013, 3.083); force (3.979, -2.249, -1.578)
C7: at (1.384, 1.026, 0.051); force (-1.146, 3.978, 7.902)
O8: at (0.957, 2.114, 0.835); force (2.169, -5.462, -4.728)
C9: at (1.302, 0.936, -1.365); force (-1.987, -1.155, -2.119)
C10: at (-0.164, 0.282, -1.662); force (0.607, -2.670, -0.686)
C11: at (-0.317, -1.141, -2.009); force (4.033, 3.253, 0.653)
C12: at (-1.451, -1.722, -2.361); force (-3.571, 5.733, 1.219)
C13: at (-2.623, -0.900, -2.228); force (0.751, 0.952, 0.511)
Cl14: at (-4.176, -1.582, -2.408); force (-0.457, -0.436, -0.275)
C15: at (-2.575, 0.475, -1.822); force (-3.090, -3.191, -1.738)
C16: at (-1.351, 0.963, -1.602); force (2.574, 5.151, 1.881)
H17: at (2.533, -0.986, 2.681); force (0.931, 0.607, 0.605)
H18: at (2.467, 0.811, 2.470); force (2.494, 4.776, 1.181)
H19: at (-0.495, -0.976, 4.555); force (4.313, -0.541, -2.538)
H20: at (0.123, 1.600, 2.369); force (-1.503, -1.487, 1.793)
H21: at (2.030, 0.124, -1.778); force (-0.925, 2.088, 0.522)
H22: at (1.269, 2.011, -1.687); force (0.495, -1.252, -0.610)
H23: at (0.593, -1.699, -2.048); force (0.463, -0.445, 0.122)
H24: at (-1.585, -2.678, -2.436); force (-0.438, -5.396, -0.976)
H25: at (-3.580, 0.989, -1.823); force (1.654, -0.240, 0.324)
H26: at (-1.229, 2.063, -1.255); force (-0.484, -1.733, -0.661)

CN(C)CNC(=O)CP(=O)(O)O:

Energy above the relaxed shape: 5.947 eV

C1: at (0.150, -0.562, -2.212); force (6.655, -5.766, -0.231)
N2: at (-0.252, -2.054, -1.605); force (0.039, 6.454, -0.837)
C3: at (0.950, -2.549, -1.083); force (-0.764, -5.556, -1.212)
C4: at (-1.179, -1.704, -0.554); force (-1.844, -1.243, 0.564)
N5: at (-0.897, -0.944, 0.637); force (1.940, 1.801, 1.023)
C6: at (-1.047, 0.431, 0.741); force (-1.478, 0.207, -4.745)
O7: at (-1.684, 1.056, -0.192); force (1.627, -1.704, 3.098)
C8: at (-0.438, 1.161, 1.889); force (6.826, -2.918, -2.940)
P9: at (0.736, 2.439, 1.240); force (-12.084, 3.719, 4.448)
O10: at (1.737, 1.909, 0.528); force (8.718, -4.244, -5.669)
O11: at (-0.425, 3.249, 0.507); force (20.080, 12.846, 14.000)
O12: at (1.073, 3.440, 2.387); force (-1.600, 0.092, 0.065)
H13: at (-0.525, 0.006, -2.613); force (-4.670, 2.799, -1.475)
H14: at (0.809, -0.057, -1.497); force (-0.516, 0.032, 0.100)
H15: at (0.898, -0.747, -3.168); force (-1.668, -0.019, 2.339)
H16: at (0.659, -3.555, -0.656); force (0.227, 0.863, 0.386)
H17: at (1.631, -2.129, -0.445); force (1.092, 2.209, 1.844)
H18: at (1.522, -2.965, -1.887); force (0.634, 0.326, -0.870)
H19: at (-1.502, -2.656, -0.149); force (-0.355, -0.343, -0.058)
H20: at (-2.024, -1.162, -0.922); force (-0.489, -0.103, -0.870)
H21: at (-0.180, -1.307, 1.246); force (-0.125, -0.121, 0.150)
H22: at (0.263, 0.485, 2.430); force (-0.856, 0.077, 0.064)
H23: at (-1.203, 1.392, 2.407); force (-4.832, 2.500, 4.212)
H24: at (-0.960, 2.921, 0.112); force (-18.518, -12.059, -13.803)
H25: at (1.985, 3.485, 2.548); force (1.960, 0.152, 0.417)

C#CCC(=N)CCC=C:

Energy above the relaxed shape: 2.394 eV

C1: at (1.096, -2.199, 2.353); force (-0.738, 4.770, -1.179)
C2: at (0.908, -1.002, 2.046); force (1.121, -3.916, -0.295)
C3: at (0.823, 0.299, 1.404); force (-3.883, 2.561, 4.691)
C4: at (1.114, 0.624, 0.043); force (-0.763, -6.312, -1.947)
N5: at (1.807, 1.491, -0.419); force (3.645, 7.464, 2.096)
C6: at (0.765, -0.414, -1.013); force (1.069, -3.555, -1.678)
C7: at (-0.722, -0.656, -1.145); force (0.926, -2.893, 2.803)
C8: at (-1.350, 0.578, -1.401); force (-4.816, 2.025, 2.655)
C9: at (-2.395, 1.051, -0.648); force (0.620, 1.592, -2.097)
H10: at (1.339, -3.151, 2.675); force (0.126, -1.131, 0.466)
H11: at (1.126, 1.088, 2.188); force (0.541, -0.927, -1.418)
H12: at (-0.299, 0.628, 1.486); force (1.174, -0.908, -0.215)
H13: at (2.046, 2.136, 0.516); force (-0.121, -1.345, -2.988)
H14: at (1.089, -0.194, -2.068); force (0.218, 0.785, 1.319)
H15: at (1.337, -1.470, -0.874); force (-1.250, 2.343, 0.375)
H16: at (-1.002, -1.364, -1.898); force (0.369, -0.505, -0.740)
H17: at (-1.048, -1.190, -0.180); force (-0.069, 1.112, -1.124)
H18: at (-1.166, 1.124, -2.245); force (0.992, 1.096, -2.201)
H19: at (-3.013, 1.985, -0.908); force (1.309, -1.500, 0.298)
H20: at (-2.677, 0.554, 0.227); force (-0.469, -0.756, 1.180)

C[S@@](=O)[C@@H]1CS1:

Energy above the relaxed shape: 2.261 eV

C1: at (-1.747, -0.640, -0.322); force (-0.500, -4.973, 5.323)
S2: at (-0.599, 0.131, 0.945); force (-4.928, 6.062, -6.413)
O3: at (-0.375, -0.787, 1.908); force (1.477, -6.648, 7.374)
C4: at (0.623, -0.022, -0.138); force (6.110, 3.087, -3.596)
C5: at (1.792, 1.154, -0.075); force (-2.486, -0.956, 3.443)
S6: at (0.772, 1.356, -1.494); force (-0.130, -1.488, 1.071)
H7: at (-1.485, -1.778, -0.459); force (0.561, 2.227, -0.230)
H8: at (-1.888, -0.129, -1.167); force (-0.610, 1.964, -3.035)
H9: at (-2.659, -0.900, 0.288); force (0.207, 1.182, -0.781)
H10: at (1.037, -1.010, -0.335); force (-0.383, 0.131, -0.313)
H11: at (2.806, 0.813, 0.003); force (0.365, -0.169, -0.917)
H12: at (1.553, 1.762, 0.882); force (0.316, -0.419, -1.927)

C=C[C@@H](COC)S/C=C/C(F)(F)F:

Energy above the relaxed shape: 1.958 eV

C1: at (-1.499, -2.116, -0.040); force (1.544, -0.636, 1.006)
C2: at (-0.511, -1.441, 0.703); force (-6.747, 0.058, -4.959)
C3: at (-0.525, -0.010, 0.709); force (-0.337, 3.213, -2.208)
C4: at (-0.517, 0.649, 2.002); force (0.289, -3.939, 4.189)
O5: at (0.717, 0.187, 2.619); force (-0.099, 0.854, 2.078)
C6: at (0.885, 0.671, 4.061); force (-5.620, -0.303, -4.024)
S7: at (0.921, 0.791, -0.222); force (-0.466, -0.720, -0.801)
C8: at (0.448, 0.318, -1.895); force (0.126, -0.057, 2.671)
C9: at (0.984, 0.823, -2.973); force (1.072, 1.368, -0.648)
C10: at (0.622, 0.339, -4.333); force (-0.882, 2.720, 2.748)
F11: at (0.157, 1.401, -5.038); force (-0.365, -0.528, -0.369)
F12: at (-0.286, -0.583, -4.211); force (-1.565, -1.151, -0.873)
F13: at (1.626, -0.126, -4.945); force (2.522, -1.352, -2.085)
H14: at (-2.358, -1.607, -0.585); force (1.402, -0.673, 0.823)
H15: at (-1.414, -3.280, -0.086); force (-0.447, 2.351, 0.029)
H16: at (0.169, -1.959, 1.154); force (4.031, -2.755, 2.647)
H17: at (-1.387, 0.460, 0.182); force (0.285, -0.894, 0.064)
H18: at (-1.402, 0.251, 2.643); force (1.108, 0.475, -0.960)
H19: at (-0.548, 1.662, 2.078); force (-0.146, 3.073, -0.580)
H20: at (0.003, 0.324, 4.623); force (0.554, -0.269, 0.030)
H21: at (1.752, 0.329, 4.361); force (4.130, -1.695, 1.569)
H22: at (0.805, 1.712, 4.036); force (0.317, 1.739, 0.047)
H23: at (-0.250, -0.489, -1.883); force (-0.379, -0.383, -0.283)
H24: at (1.701, 1.655, -2.926); force (-0.329, -0.490, -0.111)

C=C(C)/C(C)=C\C(=O)O:

Energy above the relaxed shape: 1.238 eV

C1: at (-0.562, 0.879, -1.867); force (1.175, -0.240, -1.481)
C2: at (-0.614, 0.688, -0.581); force (2.714, -0.662, 2.429)
C3: at (-1.763, 0.966, 0.241); force (-2.867, -2.809, 3.012)
C4: at (0.664, 0.241, 0.243); force (-0.843, 1.815, -1.876)
C5: at (1.621, 1.440, 0.527); force (0.413, -1.830, -1.058)
C6: at (0.917, -1.045, 0.529); force (3.359, 2.025, 1.931)
C7: at (0.030, -2.106, 0.310); force (3.025, -3.866, 1.119)
O8: at (-1.035, -2.129, -0.127); force (-4.602, 0.441, -1.815)
O9: at (0.654, -3.324, 0.673); force (3.050, 4.644, 1.203)
H10: at (-1.448, 1.166, -2.345); force (-1.002, 0.524, -0.800)
H11: at (0.319, 0.712, -2.491); force (-0.278, -0.062, 0.360)
H12: at (-2.108, -0.073, 0.780); force (0.785, 2.102, -1.363)
H13: at (-1.620, 1.563, 1.147); force (0.473, 0.364, -0.387)
H14: at (-2.682, 1.296, -0.238); force (0.306, 0.201, -0.408)
H15: at (1.079, 2.187, 1.085); force (0.047, 0.242, 0.238)
H16: at (2.498, 1.030, 1.066); force (-0.462, 0.575, -0.026)
H17: at (2.003, 1.900, -0.437); force (-0.687, -0.596, 1.043)
H18: at (1.888, -1.313, 1.079); force (-1.593, 0.446, -0.926)
H19: at (0.151, -4.029, 0.464); force (-3.012, -3.315, -1.194)